**Conformers of CC(=O)O[C@H]1C[C@H](S(C)(=O)=O)OC1=O (calculated, gas phase, atoms numbered as in the SMILES, hydrogens last, ±0.4 kJ/mol)**

conformer: shape | relative energy (kJ/mol)
- 1: C1-C2-O4-C5 -176°; C2-O4-C5-C6 -68°; C6-C7-S8-C9 -170° | 0.00
- 2: C1-C2-O4-C5 176°; C2-O4-C5-C6 149°; C6-C7-S8-C9 -171° | 5.74
- 3: C1-C2-O4-C5 179°; C2-O4-C5-C6 84°; C6-C7-S8-C9 -170° | 13.24